**Computed reaction thermochemistry (isolated molecules, 298.15 K, ±3 kJ/mol)**

reaction	type	reaction enthalpy (kJ/mol)
C=CCC=CC(=O)CC1CC1 + water, O -> C=CCC=CC(O)(O)CC1CC1	hydration of the carbonyl group	-17